**Conformers (computed, gas phase, atoms numbered as in the SMILES, hydrogens last, ±0.4 kJ/mol)**

**CC(C)(C)[C@H]1CO[C@H](C(C)(C)C)C1**

conformer: shape, ΔE (kJ/mol)
- 1: C1-C2-C5-C6 -64°; O7-C8-C9-C10 -58°, 0.0
- 2: C1-C2-C5-C6 62°; O7-C8-C9-C10 -58°, 3.5

**CN(C)c1cccc(C(=O)OCO)c1**

- 1: C1-N2-C4-C5 -164°; C7-C8-C9-O10 178°; C8-C9-O11-C12 -178°; C9-O11-C12-O13 -68°; O11-C12-O13-H26 73°; hydrogen bond O13-H···O10 2.19 Å, 0.0
- 2: C1-N2-C4-C5 18°; C7-C8-C9-O10 -178°; C8-C9-O11-C12 -178°; C9-O11-C12-O13 -67°; O11-C12-O13-H26 72°; hydrogen bond O13-H···O10 2.18 Å, 0.1
- 3: C1-N2-C4-C5 19°; C7-C8-C9-O10 -2°; C8-C9-O11-C12 -178°; C9-O11-C12-O13 -69°; O11-C12-O13-H26 73°; hydrogen bond O13-H···O10 2.20 Å, 1.0

**CN(C)c1c(CC[N+](=O)[O-])ccn1[Si](C)(C)C[Si](C)(C)C**

- 1: C1-N2-C4-C5 -70°; C4-C5-C6-C7 -129°; C5-C6-C7-N8 64°; C6-C7-N8-O9 -131°; C12-N13-Si14-C15 132°, 0.0
- 2: C1-N2-C4-C5 -66°; C4-C5-C6-C7 -103°; C5-C6-C7-N8 177°; C6-C7-N8-O9 -78°; C12-N13-Si14-C15 0°, 3.7
- 3: C1-N2-C4-C5 62°; C4-C5-C6-C7 97°; C5-C6-C7-N8 62°; C6-C7-N8-O9 53°; C12-N13-Si14-C15 132°, 5.6
- 4: C1-N2-C4-C5 67°; C4-C5-C6-C7 98°; C5-C6-C7-N8 62°; C6-C7-N8-O9 54°; C12-N13-Si14-C15 117°, 5.8

**CCc1cccc(/C=C(/N(C)C)n2cnnc2)c1C**

- 1: C1-C2-C3-C4 -95°; C6-C7-C8-C9 126°; C8-C9-N10-C11 126°; C8-C9-N13-C14 -42°, 0.0
- 2: C1-C2-C3-C4 -103°; C6-C7-C8-C9 -43°; C8-C9-N10-C11 -7°; C8-C9-N13-C14 -48°, 3.5
- 3: C1-C2-C3-C4 -96°; C6-C7-C8-C9 45°; C8-C9-N10-C11 -127°; C8-C9-N13-C14 49°, 3.9
- 4: C1-C2-C3-C4 -4°; C6-C7-C8-C9 -49°; C8-C9-N10-C11 -8°; C8-C9-N13-C14 -48°, 6.7

**CCc1cccc(/C=C(\N(C)C)n2cnnc2)c1C**

- 1: C1-C2-C3-C4 -102°; C6-C7-C8-C9 -46°; C8-C9-N10-C11 -21°; C8-C9-N13-C14 136°, 0.0
- 2: C1-C2-C3-C4 97°; C6-C7-C8-C9 -46°; C8-C9-N10-C11 -21°; C8-C9-N13-C14 136°, 0.4
- 3: C1-C2-C3-C4 -2°; C6-C7-C8-C9 -48°; C8-C9-N10-C11 126°; C8-C9-N13-C14 -42°, 2.7
- 4: C1-C2-C3-C4 -88°; C6-C7-C8-C9 -128°; C8-C9-N10-C11 21°; C8-C9-N13-C14 -134°, 2.8
- 5: C1-C2-C3-C4 -94°; C6-C7-C8-C9 129°; C8-C9-N10-C11 133°; C8-C9-N13-C14 134°, 2.9

**O=C(O)CCC(=O)SCF**

- 1: O1-C2-O3-H11 0°; O1-C2-C4-C5 9°; C2-C4-C5-C6 67°; C4-C5-C6-O7 16°; C5-C6-S8-C9 -175°, 0.0
- 2: O1-C2-O3-H11 -1°; O1-C2-C4-C5 16°; C2-C4-C5-C6 68°; C4-C5-C6-O7 7°; C5-C6-S8-C9 179°, 2.5
- 3: O1-C2-O3-H11 0°; O1-C2-C4-C5 -10°; C2-C4-C5-C6 -66°; C4-C5-C6-O7 -18°; C5-C6-S8-C9 178°, 12.5
- 4: O1-C2-O3-H11 0°; O1-C2-C4-C5 -1°; C2-C4-C5-C6 180°; C4-C5-C6-O7 1°; C5-C6-S8-C9 -180°, 16.5
- 5: O1-C2-O3-H11 1°; O1-C2-C4-C5 9°; C2-C4-C5-C6 -170°; C4-C5-C6-O7 29°; C5-C6-S8-C9 -176°, 16.5